Effects of one substituent (computed, gas phase, 298.15 K, from a machine-learned potential, ±0.4 kcal/mol)

Bond dissociation enthalpy

| substituent | molecule | product | bond dissociation enthalpy (kcal/mol) |
| --- | --- | --- | --- |
| vinyl | C=CCC(C)ON=O | C=C[CH]C(C)ON=O + [H] | 87.1 |
| cyano | CC(CC#N)ON=O | CC([CH]C#N)ON=O + [H] | 94.6 |
| acetamido | CC(=O)NCC(C)ON=O | CC(=O)N[CH]C(C)ON=O + [H] | 94.6 |
| hydroxy | CC(CO)ON=O | CC([CH]O)ON=O + [H] | 95.7 |
| acetoxy | CC(=O)OCC(C)ON=O | CC(=O)O[CH]C(C)ON=O + [H] | 98.9 |
| methyl | CCC(C)ON=O | C[CH]C(C)ON=O + [H] | 99.5 |
| ethyl | CCCC(C)ON=O | CC[CH]C(C)ON=O + [H] | 99.7 |
| H | CC(C)ON=O | [CH2]C(C)ON=O + [H] | 102.9 |

Deprotonation enthalpy

| substituent | molecule | product | deprotonation enthalpy (kcal/mol) |
| --- | --- | --- | --- |
| nitro | CC(C)C[N+](=O)[O-] | CC(C)[CH-][N+](=O)[O-] | 356.2 |
| formyl | CC(C)CC=O | CC(C)[CH-]C=O | 363.8 |
| acetyl | CC(=O)CC(C)C | CC(=O)[CH-]C(C)C | 366.2 |
| methylsulfonyl | CC(C)CS(C)(=O)=O | CC(C)[CH-]S(C)(=O)=O | 367.9 |
| carboxy | CC(C)CC(=O)O | CC(C)[CH-]C(=O)O | 368.8 |
| methoxycarbonyl | COC(=O)CC(C)C | COC(=O)[CH-]C(C)C | 371.6 |
| cyano | CC(C)CC#N | CC(C)[CH-]C#N | 374.3 |
| carbamoyl | CC(C)CC(N)=O | CC(C)[CH-]C(N)=O | 374.5 |

Proton affinity

| substituent | molecule | product | proton affinity (kcal/mol) |
| --- | --- | --- | --- |
| mercapto | CN(C)CC(=O)N(C)CS | CN(C)CC(=[OH+])N(C)CS | 226.1 |
| formyl | CN(C)CC(=O)N(C)CC=O | CN(C)CC(=[OH+])N(C)CC=O | 228.1 |
| methoxy | COCN(C)C(=O)CN(C)C | COCN(C)C(=[OH+])CN(C)C | 228.1 |
| carboxymethyl | CN(C)CC(=O)N(C)CCC(=O)O | CN(C)CC(=[OH+])N(C)CCC(=O)O | 228.3 |
| dihydroxyboryl | CN(C)CC(=O)N(C)CB(O)O | CN(C)CC(=[OH+])N(C)CB(O)O | 230.0 |
| amino | CN(C)CC(=O)N(C)CN | CN(C)CC(=[OH+])N(C)CN | 230.2 |
| methyl | CCN(C)C(=O)CN(C)C | CCN(C)C(=[OH+])CN(C)C | 231.5 |
| cyclopropyl | CN(C)CC(=O)N(C)CC1CC1 | CN(C)CC(=[OH+])N(C)CC1CC1 | 232.3 |
| tert-butyl | CN(C)CC(=O)N(C)CC(C)(C)C | CN(C)CC(=[OH+])N(C)CC(C)(C)C | 232.4 |
| dimethylamino | CN(C)CC(=O)N(C)CN(C)C | CN(C)CC(=[OH+])N(C)CN(C)C | 232.8 |
| isopropyl | CC(C)CN(C)C(=O)CN(C)C | CC(C)CN(C)C(=[OH+])CN(C)C | 232.8 |
| aminomethyl | CN(C)CC(=O)N(C)CCN | CN(C)CC(=[OH+])N(C)CCN | 235.2 |